# Computed deprotonation enthalpies (isolated molecules, 298.15 K, ±0.4 kcal/mol)

## NC(=O)COCC=O

ion formed,atom,deprotonation enthalpy (kcal/mol)
NC(=O)CO[CH-]C=O,C,343.2
[NH-]C(=O)COCC=O,N,351.8
NC(=O)[CH-]OCC=O,C,366.9

## NC(=O)COCS

ion formed,atom,deprotonation enthalpy (kcal/mol)
NC(=O)COC[S-],S,337.2
[NH-]C(=O)COCS,N,354.1

## NC(=O)COC[N+](=O)[O-]

ion formed,atom,deprotonation enthalpy (kcal/mol)
NC(=O)CO[CH-][N+](=O)[O-],C,340.9
[NH-]C(=O)COC[N+](=O)[O-],N,346.2
NC(=O)[CH-]OC[N+](=O)[O-],C,362.3

## NCCOCC(=O)O

ion formed,atom,deprotonation enthalpy (kcal/mol)
NCCOCC(=O)[O-],O,338.2
NCCO[CH-]C(=O)O,C,365.8

## NCCOCC(F)(F)F

ion formed,atom,deprotonation enthalpy (kcal/mol)
[NH-]CCOCC(F)(F)F,N,388.9

## NCCOCCO

ion formed,atom,deprotonation enthalpy (kcal/mol)
NCCOCC[O-],O,366.5

## NCCOCCl

ion formed,atom,deprotonation enthalpy (kcal/mol)
[NH-]CCOCCl,N,386.2

## NCCOCF

ion formed,atom,deprotonation enthalpy (kcal/mol)
[NH-]CCOCF,N,388.6